## Conformers, computed (isolated molecules, atoms numbered as in the SMILES, hydrogens last, ±0.1 kcal/mol)

### CO[C@@]1(S)C[C@@H]([C@H](C[N+](=O)[O-])[C@@H](O)S)OCN1

conformer: shape, relative energy (kcal/mol)
- 1: C1-O2-C3-S4 57°; O2-C3-S4-H21 -86°; C5-C6-C7-C8 64°; C6-C7-C8-N9 152°; C7-C8-N9-O10 142°; O2 on C3 equatorial; S4 on C3 axial; C7 on C6 equatorial, 0.00
- 2: C1-O2-C3-S4 56°; O2-C3-S4-H21 -86°; C5-C6-C7-C8 -173°; C6-C7-C8-N9 166°; C7-C8-N9-O10 160°; O2 on C3 equatorial; S4 on C3 axial; C7 on C6 equatorial, 0.22
- 3: C1-O2-C3-S4 60°; O2-C3-S4-H21 69°; C5-C6-C7-C8 33°; C6-C7-C8-N9 68°; C7-C8-N9-O10 67°; O2 on C3 equatorial; S4 on C3 axial; C7 on C6 equatorial, 2.56
- 4: C1-O2-C3-S4 70°; O2-C3-S4-H21 56°; C5-C6-C7-C8 63°; C6-C7-C8-N9 152°; C7-C8-N9-O10 -42°; O2 on C3 equatorial; S4 on C3 axial; C7 on C6 equatorial, 2.91
- 5: C1-O2-C3-S4 75°; O2-C3-S4-H21 -165°; C5-C6-C7-C8 -170°; C6-C7-C8-N9 64°; C7-C8-N9-O10 -113°; O2 on C3 equatorial; S4 on C3 axial; C7 on C6 equatorial; hydrogen bond O13-H···O15 1.95 Å, 4.05

### CO[C@@]1(S)C[C@@H]([C@H](C[N+](=O)[O-])[C@H](O)S)OCN1

- 1: C1-O2-C3-S4 55°; O2-C3-S4-H21 79°; C5-C6-C7-C8 71°; C6-C7-C8-N9 81°; C7-C8-N9-O10 43°; O2 on C3 equatorial; S4 on C3 axial; C7 on C6 equatorial, 0.00
- 2: C1-O2-C3-S4 57°; O2-C3-S4-H21 78°; C5-C6-C7-C8 63°; C6-C7-C8-N9 169°; C7-C8-N9-O10 157°; O2 on C3 equatorial; S4 on C3 axial; C7 on C6 equatorial, 0.21
- 3: C1-O2-C3-S4 58°; O2-C3-S4-H21 -86°; C5-C6-C7-C8 -70°; C6-C7-C8-N9 161°; C7-C8-N9-O10 150°; O2 on C3 equatorial; S4 on C3 axial; C7 on C6 equatorial, 2.19
- 4: C1-O2-C3-S4 72°; O2-C3-S4-H21 48°; C5-C6-C7-C8 65°; C6-C7-C8-N9 78°; C7-C8-N9-O10 -136°; O2 on C3 equatorial; S4 on C3 axial; C7 on C6 equatorial, 4.04
- 5: C1-O2-C3-S4 64°; O2-C3-S4-H21 50°; C5-C6-C7-C8 -177°; C6-C7-C8-N9 149°; C7-C8-N9-O10 -23°, 4.11